Computed heats of reaction (gas phase, 298.15 K, machine-learned potential, ±4 kJ/mol)

reaction: type | reaction enthalpy (kJ/mol)
- O=[N+]([O-])C(CCc1nccnc1C=NO)c1ccccc1 + methane (C) → toluene (Cc1ccccc1) + O=[N+]([O-])CCCc1nccnc1C=NO: exchange of groups with methane | 28
- O=[N+]([O-])C(CCc1nccnc1C=NO)c1ccccc1 + hydrogen ([H][H]) → O=[N+]([O-])C(CCc1nccnc1CNO)c1ccccc1: hydrogenation of the C=N bond | -53